Computed geometry and vibrations (isolated molecules, Å, at the energy minimum):

CN(C)[C@H]1CC[C@H]([S@](C)=O)C1, C8H17NOS:

28
CN(C)[C@H]1CC[C@H]([S@](C)=O)C1 C8H17NOS
H 0.555 -2.084 0.866
C -3.697 -0.294 -1.592
H -4.173 -0.252 -2.568
H -0.055 1.821 -0.648
C -0.244 1.112 0.158
H -0.021 -0.863 2.010
H -3.463 -1.325 -1.337
H -4.342 0.163 -0.842
H -0.245 1.663 1.100
O -1.276 -0.131 -2.617
H -1.230 -1.647 -0.679
C 2.971 -0.645 1.058
C -1.585 0.374 -0.024
H 3.872 -0.282 1.548
H 1.983 2.421 0.234
H 3.559 1.835 0.758
C 2.643 1.556 0.242
H -2.082 -1.570 0.870
H 2.558 -1.449 1.663
C -1.301 -1.109 0.269
N 2.016 0.446 0.944
H -2.362 0.795 0.616
H 3.253 -1.055 0.076
H 1.061 -0.322 -0.779
C 0.066 -1.116 0.951
H 2.894 1.301 -0.799
S -2.171 0.645 -1.722
C 0.816 0.011 0.245

Harmonic vibrations (cm^-1): 35, 61, 97, 140, 170, 206, 220, 233, 257, 261, 303, 336, 348, 415, 463, 478, 494, 539, 597, 685, 706, 838, 883, 926, 933, 942, 952, 961, 993, 1024, 1066, 1080, 1099, 1106, 1122, 1133, 1144, 1174, 1219, 1247, 1256, 1271, 1296, 1305, 1310, 1326, 1330, 1361, 1370, 1402, 1442, 1455, 1473, 1475, 1490, 1492, 1500, 1502, 1509, 1513, 1520, 2920, 2940, 2946, 3040, 3044, 3045, 3047, 3068, 3086, 3088, 3101, 3109, 3116, 3133, 3137, 3151, 3159
Zero-point energy: 155.3 kcal/mol
Entropy at 298.15 K (vibrations below 60 cm^-1 counted as 60): 458.7 J/(mol K)
Rotational constants (GHz): 2.100, 0.516, 0.473

CN(C)[C@H]1CC[C@@H]([S@@](C)=O)C1, C8H17NOS:

28
CN(C)[C@H]1CC[C@@H]([S@@](C)=O)C1 C8H17NOS
C -0.042 2.801 0.552
H -1.766 2.766 -1.509
H 1.190 0.115 0.648
H 1.190 -2.898 2.593
H -1.678 0.801 -0.001
H 0.535 2.361 1.362
H -1.356 -0.075 -2.271
O 1.091 -3.920 0.012
C -0.924 -1.661 -0.834
H -0.167 0.163 1.775
C -0.630 0.654 -0.326
H 0.403 3.762 0.302
H 2.888 -2.948 2.053
H -0.656 -2.529 -1.434
C -0.140 -1.608 0.486
H -0.606 2.022 -2.630
H 2.089 -1.372 2.284
H -0.233 3.576 -1.889
C -0.696 2.606 -1.718
C -0.629 -0.322 -1.500
H -1.989 -1.739 -0.610
C 0.126 -0.118 0.766
H -1.068 2.979 0.913
C 1.948 -2.408 1.984
H 0.367 -0.322 -1.952
S 1.426 -2.498 0.266
H -0.656 -2.126 1.295
N -0.015 1.939 -0.619

Harmonic vibrations (cm^-1): 34, 72, 82, 138, 189, 210, 214, 252, 272, 273, 285, 331, 356, 390, 414, 466, 502, 547, 656, 673, 706, 831, 889, 926, 934, 939, 949, 969, 990, 1034, 1067, 1082, 1098, 1104, 1113, 1132, 1150, 1182, 1219, 1240, 1257, 1266, 1301, 1310, 1316, 1326, 1330, 1348, 1365, 1398, 1442, 1456, 1472, 1474, 1488, 1499, 1500, 1501, 1510, 1513, 1519, 2886, 2933, 2940, 3017, 3043, 3044, 3054, 3073, 3086, 3089, 3107, 3109, 3117, 3133, 3139, 3148, 3158
Zero-point energy: 155.2 kcal/mol
Entropy at 298.15 K (vibrations below 60 cm^-1 counted as 60): 458.2 J/(mol K)
Rotational constants (GHz): 2.048, 0.508, 0.443

CN(C)[C@H]1CC[C@H](c2ccc([N+](=O)[O-])cc2)C1, C13H18N2O2:

35
CN(C)[C@H]1CC[C@H](c2ccc([N+](=O)[O-])cc2)C1 C13H18N2O2
C 2.410 0.103 2.942
C -1.091 1.323 -2.529
H 0.822 1.718 1.130
H 1.396 0.369 0.160
C 0.254 -0.184 1.953
H -1.362 1.657 -4.649
H 0.521 -1.226 1.689
C -0.579 0.481 -1.544
H -1.534 0.838 2.555
C -0.746 0.808 -0.086
N 0.975 0.216 3.152
H -1.613 -1.153 0.234
C 0.557 0.730 0.753
C -1.725 -0.142 0.633
H 0.471 -1.364 -1.190
C -0.320 -0.158 -4.229
H -1.594 2.236 -2.239
H 0.704 -1.925 -3.596
H 2.931 0.400 3.851
C 0.592 -0.602 4.290
O -0.678 0.264 -6.466
N -0.180 -0.497 -5.648
O 0.425 -1.522 -5.930
H -2.765 0.151 0.494
H -1.690 -0.922 2.675
H -1.145 1.822 -0.016
C -0.969 1.013 -3.879
H 2.729 0.760 2.137
C 0.067 -0.695 -1.939
C 0.205 -1.023 -3.278
C -1.266 -0.112 2.084
H 0.761 -1.676 4.106
H 1.183 -0.309 5.156
H -0.457 -0.453 4.529
H 2.711 -0.927 2.692

Harmonic vibrations (cm^-1): 13, 30, 50, 65, 107, 139, 157, 194, 216, 230, 265, 275, 300, 334, 354, 387, 419, 445, 473, 498, 527, 532, 541, 593, 644, 672, 710, 766, 786, 835, 851, 868, 872, 885, 934, 940, 953, 982, 989, 997, 1024, 1034, 1066, 1077, 1104, 1113, 1120, 1133, 1135, 1161, 1175, 1199, 1214, 1234, 1249, 1263, 1296, 1308, 1311, 1322, 1322, 1338, 1349, 1360, 1382, 1387, 1396, 1442, 1452, 1472, 1492, 1497, 1500, 1501, 1509, 1514, 1519, 1534, 1583, 1648, 1654, 2870, 2932, 2939, 3038, 3042, 3052, 3061, 3086, 3089, 3105, 3110, 3113, 3135, 3138, 3176, 3185, 3233, 3233
Zero-point energy: 186.9 kcal/mol
Entropy at 298.15 K (vibrations below 60 cm^-1 counted as 60): 525.4 J/(mol K)
Rotational constants (GHz): 1.409, 0.174, 0.166

COC(=O)[C@H]1CC[C@H](B(O)O)C1, C7H13BO4:

25
COC(=O)[C@H]1CC[C@H](B(O)O)C1 C7H13BO4
H -0.480 2.742 2.849
C -0.438 0.365 -0.806
O 0.811 0.615 2.154
B -1.802 -1.826 -1.253
C 0.974 0.699 -0.260
C 0.751 -1.687 -0.815
O -2.598 -2.801 -0.714
C -0.637 -1.115 -0.470
C 1.737 -0.641 -0.271
O 0.636 2.588 1.104
H 2.026 -0.896 0.747
H 0.923 -2.677 -0.395
H -2.724 -2.009 -2.945
H -2.391 -2.984 0.202
H 1.448 1.463 -0.873
H -0.444 0.492 -1.889
H -1.209 1.017 -0.395
H 2.641 -0.579 -0.874
C 0.824 1.256 1.132
H -0.778 -1.209 0.613
O -2.018 -1.489 -2.555
H 1.256 3.026 3.036
H 0.248 4.236 2.195
C 0.400 3.180 2.385
H 0.842 -1.766 -1.901

Harmonic vibrations (cm^-1): 20, 29, 40, 88, 127, 144, 164, 215, 232, 302, 341, 351, 399, 491, 535, 538, 586, 650, 664, 686, 782, 828, 847, 861, 926, 940, 962, 977, 1007, 1017, 1035, 1044, 1079, 1116, 1171, 1183, 1186, 1210, 1232, 1240, 1256, 1282, 1301, 1334, 1348, 1356, 1404, 1416, 1434, 1479, 1491, 1496, 1498, 1509, 1514, 1784, 3011, 3040, 3058, 3063, 3070, 3094, 3101, 3109, 3125, 3144, 3177, 3857, 3892
Zero-point energy: 131.4 kcal/mol
Entropy at 298.15 K (vibrations below 60 cm^-1 counted as 60): 468.6 J/(mol K)
Rotational constants (GHz): 1.808, 0.458, 0.436

COC(=O)[C@H]1CC[C@@H](B(O)O)C1, C7H13BO4:

25
COC(=O)[C@H]1CC[C@@H](B(O)O)C1 C7H13BO4
C 0.672 1.303 1.674
H 1.250 0.935 2.524
H 0.227 -2.788 -3.095
O 1.356 -1.828 -1.640
H -1.145 0.763 2.735
O -2.082 1.272 -0.476
C 1.240 0.731 0.377
H 0.836 1.286 -0.472
C -0.754 0.720 1.717
B -1.735 1.565 0.802
H 1.483 -1.403 0.714
C 1.117 -2.169 -3.013
H -1.392 -1.176 0.787
C 0.384 -1.122 -1.061
H -2.803 3.171 0.723
H 0.696 2.392 1.699
H 2.326 0.772 0.317
O -0.633 -0.812 -1.646
C -0.524 -0.738 1.279
H -1.663 0.485 -0.859
H -0.299 -1.356 2.148
C 0.714 -0.727 0.348
H 1.996 -2.715 -3.332
O -2.249 2.707 1.355
H 0.982 -1.269 -3.605

Harmonic vibrations (cm^-1): 26, 84, 107, 116, 151, 172, 184, 238, 260, 291, 324, 361, 409, 480, 556, 596, 663, 697, 707, 772, 775, 817, 843, 882, 929, 944, 958, 987, 1024, 1039, 1059, 1071, 1106, 1136, 1143, 1182, 1186, 1207, 1218, 1251, 1260, 1281, 1309, 1326, 1340, 1353, 1411, 1421, 1432, 1484, 1498, 1500, 1501, 1507, 1515, 1758, 3032, 3047, 3054, 3067, 3069, 3095, 3102, 3107, 3119, 3154, 3186, 3636, 3851
Zero-point energy: 132.0 kcal/mol
Entropy at 298.15 K (vibrations below 60 cm^-1 counted as 60): 450.2 J/(mol K)
Rotational constants (GHz): 1.805, 0.579, 0.496